Fish cut from copper chloride, Cu12Cl12, calculated:

Root-mean-square spreads of the atoms along three axes (Å): as cut 5.2 × 1.8 × 1.3, relaxed 3.2 × 1.6 × 1.4

Energy released: 14.0 eV, ±2%


Giraffe cut from zinc sulfide, Zn13S13:

Root-mean-square spreads of the atoms along three axes (Å): as cut 4.8 × 2.2 × 1.2, relaxed 3.2 × 2.1 × 1.4

Energy released: 18.3 eV, ±2%


Windmill cut from germanium, Ge27H34, heated, 1.5 ps at each temperature:

temperature (K)  bonds left from before heating  pieces  outcome
300              100%                            1       holds its shape
700              100%                            1       holds its shape
1100             100%                            1       holds its shape
1600             100%                            1       holds its shape
2200             72%                             7       breaks up

Pieces at the end of 2200 K: Ge27H27, H2 and 5 H